Bond dissociation enthalpies (calculated, isolated molecules, 298.15 K, some bonds left out, machine-learned potential, ±0.02 eV)

**CC(C)(C)C(=O)C=O**

bond	radicals formed	bond dissociation enthalpy (eV)
C-C	CC(C)(C)[C]=O + [CH]=O	3.060
C-C	[CH3] + C[C](C)C(=O)C=O	3.307
C-C	C[C](C)C + O=[C]C=O	3.442
C-H	CC(C)(C)C(=O)[C]=O + [H]	3.752
C-H	[CH2]C(C)(C)C(=O)C=O + [H]	4.386

**CC(C)C(=O)C(=O)Br**

bond	radicals formed	bond dissociation enthalpy (eV)
C-Br	CC(C)C(=O)[C]=O + [Br]	2.841
C-C	[CH3] + C[CH]C(=O)C(=O)Br	3.403
C-C	C[CH]C + O=[C]C(=O)Br	3.612
C-H	C[C](C)C(=O)C(=O)Br + [H]	3.780
C-H	[CH2]C(C)C(=O)C(=O)Br + [H]	4.394

**CC(C)C(=O)C(=O)C(F)(F)F**

bond	radicals formed	bond dissociation enthalpy (eV)
C-C	CC(C)[C]=O + O=[C]C(F)(F)F	3.183
C-C	[CH3] + C[CH]C(=O)C(=O)C(F)(F)F	3.385
C-C	C[CH]C + O=[C]C(=O)C(F)(F)F	3.447
C-C	CC(C)C(=O)[C]=O + F[C](F)F	3.459
C-H	C[C](C)C(=O)C(=O)C(F)(F)F + [H]	3.762
C-H	[CH2]C(C)C(=O)C(=O)C(F)(F)F + [H]	4.390
C-F	CC(C)C(=O)C(=O)[C](F)F + [F]	4.956

**CC(C)C(=O)C(=O)Cc1ccccc1**

bond	radicals formed	bond dissociation enthalpy (eV)
C-C	CC(C)C(=O)[C]=O + [CH2]c1ccccc1	3.141
C-C	CC(C)[C]=O + O=[C]Cc1ccccc1	3.252
C-C	[CH3] + C[CH]C(=O)C(=O)Cc1ccccc1	3.430
C-C	C[CH]C + O=[C]C(=O)Cc1ccccc1	3.593
C-H	CC(C)C(=O)C(=O)[CH]c1ccccc1 + [H]	3.607
C-H	C[C](C)C(=O)C(=O)Cc1ccccc1 + [H]	3.799
C-C	[CH2]C(=O)C(=O)C(C)C + [c]1ccccc1	4.191
C-H	[CH2]C(C)C(=O)C(=O)Cc1ccccc1 + [H]	4.405
C-H	CC(C)C(=O)C(=O)Cc1c[c]ccc1 + [H]	4.890
C-H	CC(C)C(=O)C(=O)Cc1cc[c]cc1 + [H]	4.900
C-H	CC(C)C(=O)C(=O)Cc1[c]cccc1 + [H]	4.904